Bond strengths, computed (gas phase, 298.15 K, from a machine-learned potential, ±0.5 kcal/mol)

**Clc1cc(Br)c2conc2c1Cl**

bond	radicals formed	bond dissociation enthalpy (kcal/mol)
C-Br	Clc1c[c]c2conc2c1Cl + [Br] (bromine atom)	82.6
C-Cl	[Cl] (chlorine atom) + Clc1[c]cc(Br)c2conc12	96.3
C-Cl	Clc1[c]c2nocc2c(Br)c1 + [Cl] (chlorine atom)	97.5
C-H	Clc1[c]c(Br)c2conc2c1Cl + [H] (hydrogen atom)	116.2
C-H	Clc1cc(Br)c2[c]onc2c1Cl + [H] (hydrogen atom)	120.0

**CN(C)c1ccncc1CO**

bond	radicals formed	bond dissociation enthalpy (kcal/mol)
C-N	[CH3] (methyl radical) + C[N]c1ccncc1CO	70.1
C-H	CN(C)c1ccncc1[CH]O + [H] (hydrogen atom)	79.9
C-O	[CH2]c1cnccc1N(C)C + [OH] (hydroxyl radical)	81.8
C-H	[CH2]N(C)c1ccncc1CO + [H] (hydrogen atom)	91.9
C-N	C[N]C + OCc1[c]ccnc1	95.7
C-C	CN(C)c1[c]cncc1 + [CH2]O	96.6
O-H	CN(C)c1ccncc1C[O] + [H] (hydrogen atom)	105.9
C-H	CN(C)c1ccn[c]c1CO + [H] (hydrogen atom)	107.0
C-H	CN(C)c1c[c]ncc1CO + [H] (hydrogen atom)	107.3
C-H	CN(C)c1[c]cncc1CO + [H] (hydrogen atom)	112.5

**[N-]=[N+]=NCC(F)(F)F**

bond	radicals formed	bond dissociation enthalpy (kcal/mol)
C-N	[N]=[N+]=[N-] + [CH2]C(F)(F)F	71.2
C-C	[CH2]N=[N+]=[N-] + F[C](F)F	88.9
C-H	[N-]=[N+]=N[CH]C(F)(F)F + [H] (hydrogen atom)	93.3
C-F	[N-]=[N+]=NC[C](F)F + [F] (fluorine atom)	126.6

**CSCNc1cccc(C(=O)O)c1**

bond	radicals formed	bond dissociation enthalpy (kcal/mol)
C-S	C[S] + [CH2]Nc1cccc(C(=O)O)c1	64.9
C-N	[CH2]SC + [NH]c1cccc(C(=O)O)c1	67.3
C-S	[CH3] (methyl radical) + O=C(O)c1cccc(NC[S])c1	74.0
C-H	CS[CH]Nc1cccc(C(=O)O)c1 + [H] (hydrogen atom)	88.4
N-H	CSC[N]c1cccc(C(=O)O)c1 + [H] (hydrogen atom)	89.8
C-H	[CH2]SCNc1cccc(C(=O)O)c1 + [H] (hydrogen atom)	94.4
C-N	CSC[NH] + O=C(O)c1c[c]ccc1	101.1
C-C	CSCNc1c[c]ccc1 + O=[C]O	107.2
O-H	CSCNc1cccc(C([O])=O)c1 + [H] (hydrogen atom)	109.3
C-O	CSCNc1cccc([C]=O)c1 + [OH] (hydroxyl radical)	109.5
C-H	CSCNc1[c]ccc(C(=O)O)c1 + [H] (hydrogen atom)	112.6
C-H	CSCNc1c[c]cc(C(=O)O)c1 + [H] (hydrogen atom)	112.8
C-H	CSCNc1[c]c(C(=O)O)ccc1 + [H] (hydrogen atom)	114.0
C-H	CSCNc1cc[c]c(C(=O)O)c1 + [H] (hydrogen atom)	114.8

**C1=CC(C2CCC2)CO1**

bond	radicals formed	bond dissociation enthalpy (kcal/mol)
C-C	[CH]1C=COC1 + [CH]1CCC1	73.2
C-H	C1=C[C](C2CCC2)CO1 + [H] (hydrogen atom)	81.5
C-H	[CH]1OC=CC1C1CCC1 + [H] (hydrogen atom)	94.0
C-H	C1=CC([C]2CCC2)CO1 + [H] (hydrogen atom)	98.6
C-H	[CH]1CC(C2C=COC2)C1 + [H] (hydrogen atom)	99.9
C-H	[CH]1CCC1C1C=COC1 + [H] (hydrogen atom)	99.9
C-H	[C]1=CC(C2CCC2)CO1 + [H] (hydrogen atom)	115.9
C-H	[C]1=COCC1C1CCC1 + [H] (hydrogen atom)	118.4

**CC(C)c1ccnc(C#N)c1**

bond	radicals formed	bond dissociation enthalpy (kcal/mol)
C-C	[CH3] (methyl radical) + C[CH]c1ccnc(C#N)c1	77.2
C-H	C[C](C)c1ccnc(C#N)c1 + [H] (hydrogen atom)	86.6
C-H	[CH2]C(C)c1ccnc(C#N)c1 + [H] (hydrogen atom)	101.9
C-C	C[CH]C (isopropyl radical) + N#Cc1c[c]ccn1	102.4
C-H	CC(C)c1c[c]nc(C#N)c1 + [H] (hydrogen atom)	108.1
C-H	CC(C)c1[c]cnc(C#N)c1 + [H] (hydrogen atom)	113.3
C-H	CC(C)c1[c]c(C#N)ncc1 + [H] (hydrogen atom)	113.9
C-C	CC(C)c1c[c]ncc1 + [C]#N	126.4